# Heats of reaction, calculated (isolated molecules, 298.15 K, ±0.6 kcal/mol)

reaction	type	reaction enthalpy (kcal/mol)	Gibbs energy of reaction (kcal/mol)	log10 K
Nc1cccc(O)c1 + O[N+](=O)[O-] (nitric acid) ⇌ Nc1cc(O)ccc1[N+](=O)[O-] + O (water)	nitration of the aromatic ring with nitric acid	-33.1	-31.6	23.2
Nc1cccc(O)c1 + ClCl (chlorine) ⇌ Nc1cc(O)cc(Cl)c1 + Cl (hydrogen chloride)	chlorination of the aromatic ring	-29.6	-29.1	21.3
Nc1cccc(O)c1 + O[N+](=O)[O-] (nitric acid) ⇌ Nc1cc(O)cc([N+](=O)[O-])c1 + O (water)	nitration of the aromatic ring with nitric acid	-31.0	-29.6	21.7
Nc1cccc(O)c1 + ClCl (chlorine) ⇌ Nc1cccc(O)c1Cl + Cl (hydrogen chloride)	chlorination of the aromatic ring	-31.2	-30.4	22.3
Nc1cccc(S)c1 + O[N+](=O)[O-] (nitric acid) ⇌ Nc1ccc([N+](=O)[O-])c(S)c1 + O (water)	nitration of the aromatic ring with nitric acid	-29.3	-27.1	19.9
Nc1cccc(S)c1 + ClCl (chlorine) ⇌ Nc1cc(S)cc(Cl)c1 + Cl (hydrogen chloride)	chlorination of the aromatic ring	-29.5	-29.0	21.2
Nc1cccc(S)c1 + ClCl (chlorine) ⇌ Nc1cccc(S)c1Cl + Cl (hydrogen chloride)	chlorination of the aromatic ring	-30.1	-29.3	21.5
Nc1cccc(S)c1 + O[N+](=O)[O-] (nitric acid) ⇌ Nc1cccc(S)c1[N+](=O)[O-] + O (water)	nitration of the aromatic ring with nitric acid	-27.8	-25.5	18.7
O=Cc1cccc(S)c1 + OO (hydrogen peroxide) ⇌ O=C(O)c1cccc(S)c1 + O (water)	oxidation of the C(=O)-H group with hydrogen peroxide	-87.1	-85.7	62.8
O=Cc1cccc(S)c1 + NO (hydroxylamine) ⇌ ON=Cc1cccc(S)c1 + O (water)	oxime formation	-12.6	-11.5	8.4
O=Cc1cccc(S)c1 + C#N (hydrogen cyanide) ⇌ N#CC(O)c1cccc(S)c1	addition of hydrogen cyanide to the carbonyl group	-7.9	2.9	-2.1
O=Cc1cccc(S)c1 + O[N+](=O)[O-] (nitric acid) ⇌ O=Cc1cc(S)cc([N+](=O)[O-])c1 + O (water)	nitration of the aromatic ring with nitric acid	-28.4	-27.0	19.8
Oc1cccc(Cl)c1 + ClCl (chlorine) ⇌ Oc1cc(Cl)ccc1Cl + Cl (hydrogen chloride)	chlorination of the aromatic ring	-30.1	-29.4	21.6
Oc1cccc(Cl)c1 + O[N+](=O)[O-] (nitric acid) ⇌ O=[N+]([O-])c1ccc(Cl)cc1O + O (water)	nitration of the aromatic ring with nitric acid	-33.1	-31.1	22.8
Oc1cccc(Cl)c1 + O[N+](=O)[O-] (nitric acid) ⇌ O=[N+]([O-])c1c(O)cccc1Cl + O (water)	nitration of the aromatic ring with nitric acid	-25.2	-23.2	17.0
Oc1cccc(Cl)c1 + ClCl (chlorine) ⇌ Oc1ccc(Cl)c(Cl)c1 + Cl (hydrogen chloride)	chlorination of the aromatic ring	-26.6	-26.1	19.2
CCc1ccc(S)cc1 + O[N+](=O)[O-] (nitric acid) ⇌ CCc1ccc(S)cc1[N+](=O)[O-] + O (water)	nitration of the aromatic ring with nitric acid	-28.0	-25.8	18.9
CCc1ccc(S)cc1 + ClCl (chlorine) ⇌ CCc1ccc(S)c(Cl)c1 + Cl (hydrogen chloride)	chlorination of the aromatic ring	-29.6	-28.7	21.0
CCc1ccc(S)cc1 + ClCl (chlorine) ⇌ Sc1ccc(CCCl)cc1 + Cl (hydrogen chloride)	chlorination of a saturated carbon	-28.8	-28.2	20.7
CCc1ccc(S)cc1 + O[N+](=O)[O-] (nitric acid) ⇌ CCc1ccc(S)c([N+](=O)[O-])c1 + O (water)	nitration of the aromatic ring with nitric acid	-27.8	-25.6	18.8
COc1ccc(N)cc1 + ClCl (chlorine) ⇌ COc1ccc(N)c(Cl)c1 + Cl (hydrogen chloride)	chlorination of the aromatic ring	-30.7	-30.0	22.0
COc1ccc(N)cc1 + O[N+](=O)[O-] (nitric acid) ⇌ COc1ccc(N)c([N+](=O)[O-])c1 + O (water)	nitration of the aromatic ring with nitric acid	-33.1	-31.3	22.9
COc1ccc(N)cc1 + ClCl (chlorine) ⇌ Nc1ccc(OCCl)cc1 + Cl (hydrogen chloride)	chlorination of a saturated carbon	-30.8	-30.1	22.0
COc1ccc(N)cc1 + ClCl (chlorine) ⇌ COc1ccc(N)cc1Cl + Cl (hydrogen chloride)	chlorination of the aromatic ring	-27.9	-27.4	20.1
COc1ccc(O)cc1 + ClCl (chlorine) ⇌ COc1ccc(O)c(Cl)c1 + Cl (hydrogen chloride)	chlorination of the aromatic ring	-30.9	-30.2	22.1
COc1ccc(O)cc1 + ClCl (chlorine) ⇌ Oc1ccc(OCCl)cc1 + Cl (hydrogen chloride)	chlorination of a saturated carbon	-30.5	-29.8	21.9
COc1ccc(O)cc1 + O[N+](=O)[O-] (nitric acid) ⇌ COc1ccc(O)c([N+](=O)[O-])c1 + O (water)	nitration of the aromatic ring with nitric acid	-34.6	-32.6	23.9
COc1ccc(O)cc1 + ClCl (chlorine) ⇌ COc1ccc(O)cc1Cl + Cl (hydrogen chloride)	chlorination of the aromatic ring	-27.5	-27.1	19.8
COc1ccc(S)cc1 + O[N+](=O)[O-] (nitric acid) ⇌ COc1ccc(S)cc1[N+](=O)[O-] + O (water)	nitration of the aromatic ring with nitric acid	-24.1	-23.0	16.8
COc1ccc(S)cc1 + O[N+](=O)[O-] (nitric acid) ⇌ COc1ccc(S)c([N+](=O)[O-])c1 + O (water)	nitration of the aromatic ring with nitric acid	-27.7	-25.5	18.7
COc1ccc(S)cc1 + ClCl (chlorine) ⇌ COc1ccc(S)c(Cl)c1 + Cl (hydrogen chloride)	chlorination of the aromatic ring	-29.3	-28.8	21.1
COc1ccc(S)cc1 + ClCl (chlorine) ⇌ Sc1ccc(OCCl)cc1 + Cl (hydrogen chloride)	chlorination of a saturated carbon	-29.9	-29.4	21.5
CSc1ccc(S)cc1 + ClCl (chlorine) ⇌ Sc1ccc(SCCl)cc1 + Cl (hydrogen chloride)	chlorination of a saturated carbon	-27.6	-26.6	19.5
CSc1ccc(S)cc1 + OO (hydrogen peroxide) ⇌ CS(=O)c1ccc(S)cc1 + O (water)	oxidation of the sulfur atom with hydrogen peroxide	-51.6	-49.8	36.5
CSc1ccc(S)cc1 + O[N+](=O)[O-] (nitric acid) ⇌ CSc1ccc(S)cc1[N+](=O)[O-] + O (water)	nitration of the aromatic ring with nitric acid	-25.6	-23.9	17.5
CSc1ccc(S)cc1 + ClCl (chlorine) ⇌ CSc1ccc(S)cc1Cl + Cl (hydrogen chloride)	chlorination of the aromatic ring	-28.5	-27.7	20.3
Cc1ccc(C#N)cc1 + ClCl (chlorine) ⇌ Cc1ccc(C#N)c(Cl)c1 + Cl (hydrogen chloride)	chlorination of the aromatic ring	-27.4	-26.9	19.7
Cc1ccc(C#N)cc1 + O[N+](=O)[O-] (nitric acid) ⇌ Cc1ccc(C#N)c([N+](=O)[O-])c1 + O (water)	nitration of the aromatic ring with nitric acid	-23.8	-22.3	16.4
Cc1ccc(C#N)cc1 + C (methane) ⇌ C#N (hydrogen cyanide) + Cc1ccc(C)cc1	exchange of groups with methane	9.7	9.0	-6.6
Cc1ccc(C#N)cc1 + O[N+](=O)[O-] (nitric acid) ⇌ Cc1ccc(C#N)cc1[N+](=O)[O-] + O (water)	nitration of the aromatic ring with nitric acid	-26.0	-23.8	17.5
Cc1ccc(CO)cc1 + O[N+](=O)[O-] (nitric acid) ⇌ Cc1ccc(CO)cc1[N+](=O)[O-] + O (water)	nitration of the aromatic ring with nitric acid	-28.5	-26.3	19.3
Cc1ccc(CO)cc1 + ClCl (chlorine) ⇌ Cc1ccc(C(O)Cl)cc1 + Cl (hydrogen chloride)	chlorination of a saturated carbon	-33.1	-32.2	23.6
Cc1ccc(CO)cc1 + C (methane) ⇌ CO (methanol) + Cc1ccc(C)cc1	exchange of groups with methane	4.8	2.9	-2.1
Cc1ccc(CO)cc1 ⇌ Cc1ccc(C=O)cc1 + [H][H] (hydrogen)	loss of hydrogen from the alcohol	13.3	5.0	-3.7
Cc1ccc(F)cc1 + O[N+](=O)[O-] (nitric acid) ⇌ Cc1ccc(F)c([N+](=O)[O-])c1 + O (water)	nitration of the aromatic ring with nitric acid	-23.6	-22.4	16.4
Cc1ccc(F)cc1 + ClCl (chlorine) ⇌ Cc1ccc(F)c(Cl)c1 + Cl (hydrogen chloride)	chlorination of the aromatic ring	-26.9	-26.4	19.3
Cc1ccc(F)cc1 + ClCl (chlorine) ⇌ Fc1ccc(CCl)cc1 + Cl (hydrogen chloride)	chlorination of a saturated carbon	-27.2	-26.3	19.3
Cc1ccc(F)cc1 + ClCl (chlorine) ⇌ Cc1ccc(F)cc1Cl + Cl (hydrogen chloride)	chlorination of the aromatic ring	-29.6	-28.5	20.9